**Electron affinities of radicals (calculated, isolated molecules, 298.15 K, ±0.5 kcal/mol)**

radical,anion,electron affinity (kcal/mol)
CCC1CC([N]N)CCN1,CCC1CC([N-]N)CCN1,4.7
CCC1CC(NN)CC[N]1,CCC1CC(NN)CC[N-]1,26.1
[CH2]S(=O)(=O)c1ccc(OC(C)=O)cn1,[CH2-]S(=O)(=O)c1ccc(OC(C)=O)cn1,56.5
[CH2]C(=O)Oc1ccc(S(C)(=O)=O)nc1,[CH2-]C(=O)Oc1ccc(S(C)(=O)=O)nc1,64.5
CC1=N[N]C(C2CO2)=C1,Cc1cc(C2CO2)[n-]n1,67.2